**Electron affinities of radicals (computed, isolated molecules, 298.15 K, from a machine-learned potential, ±2 kJ/mol)**

radical,anion,electron affinity (kJ/mol)
[CH2]C(=O)Nc1ccc(N)nc1,[CH2-]C(=O)Nc1ccc(N)nc1,179
CC(=O)Nc1ccc([NH])cn1,CC(=O)Nc1ccc([NH-])cn1,179
[CH2]C(=O)Nc1ccc(N)cn1,[CH2-]C(=O)Nc1ccc(N)cn1,181
CC(=O)Nc1ccc([NH])nc1,CC(=O)Nc1ccc([NH-])nc1,191
[CH2]C(=O)Nc1ccc(NC(C)=O)nc1,[CH2-]C(=O)Nc1ccc(NC(C)=O)nc1,203
[CH2]C(=O)Nc1ccc(S)nc1,[CH2-]C(=O)Nc1ccc(S)nc1,210
[CH2]C(=O)Nc1ccc(NC(C)=O)cn1,[CH2-]C(=O)Nc1ccc(NC(C)=O)cn1,215
[CH2]S(=O)(=O)c1ccc(NC(C)=O)cn1,[CH2-]S(=O)(=O)c1ccc(NC(C)=O)cn1,237
CC(=O)[N]c1ccc(N)nc1,CC(=O)[N-]c1ccc(N)nc1,246
[CH2]C(=O)Nc1ccc(S(C)(=O)=O)nc1,[CH2-]C(=O)Nc1ccc(S(C)(=O)=O)nc1,246
CC(=O)[N]c1ccc(N)cn1,CC(=O)[N-]c1ccc(N)cn1,246
CC(=O)Nc1ccc([S])nc1,CC(=O)Nc1ccc([S-])nc1,263
CC(=O)[N]c1ccc(NC(C)=O)nc1,CC(=O)[N-]c1ccc(NC(C)=O)nc1,277
CC(=O)[N]c1ccc(S)nc1,CC(=O)[N-]c1ccc(S)nc1,282
CC(=O)[N]c1ccc(NC(C)=O)cn1,CC(=O)[N-]c1ccc(NC(C)=O)cn1,290
CC(=O)[N]c1ccc(S(C)(=O)=O)nc1,CC(=O)[N-]c1ccc(S(C)(=O)=O)nc1,337